Conformers (calculated, isolated molecules, atoms numbered as in the SMILES, hydrogens last, ±0.4 kJ/mol)

**CS(=O)(=O)C(F)(F)[C@H]1CCC[C@@H](OCc2cnccn2)[C@@H]1C(F)F**

conformer: shape | ΔE (kJ/mol)
1: C1-S2-C5-F6 -50°; S2-C5-C8-C9 -179°; C11-C12-O13-C14 -150°; C12-O13-C14-C15 -172°; O13-C14-C15-C16 6°; C5 on C8 axial; O13 on C12 axial; C22 on C21 axial | 0.0
2: C1-S2-C5-F6 -70°; S2-C5-C8-C9 45°; C11-C12-O13-C14 -88°; C12-O13-C14-C15 -75°; O13-C14-C15-C16 -78°; C5 on C8 equatorial; O13 on C12 equatorial; C22 on C21 equatorial | 1.4
3: C1-S2-C5-F6 57°; S2-C5-C8-C9 85°; C11-C12-O13-C14 -67°; C12-O13-C14-C15 -170°; O13-C14-C15-C16 2°; C5 on C8 axial; O13 on C12 axial; C22 on C21 axial | 1.9
4: C1-S2-C5-F6 53°; S2-C5-C8-C9 82°; C11-C12-O13-C14 -82°; C12-O13-C14-C15 -77°; O13-C14-C15-C16 -27°; C5 on C8 axial; O13 on C12 axial; C22 on C21 axial | 6.4
5: C1-S2-C5-F6 -53°; S2-C5-C8-C9 164°; C11-C12-O13-C14 -83°; C12-O13-C14-C15 177°; O13-C14-C15-C16 -5° | 9.4

**CS(=O)(=O)C(F)(F)[C@H]1NCCCCC[C@H]1S(=O)(=O)c1cnc[nH]1**

1: C1-S2-C5-F6 42°; S2-C5-C8-N9 70°; C14-C15-S16-O17 -44°; C15-S16-C19-C20 -82° | 0.0
2: C1-S2-C5-F6 -64°; S2-C5-C8-N9 135°; C14-C15-S16-O17 -74°; C15-S16-C19-C20 -107°; hydrogen bond N23-H···N9 2.22 Å | 1.5
3: C1-S2-C5-F6 45°; S2-C5-C8-N9 70°; C14-C15-S16-O17 -157°; C15-S16-C19-C20 88° | 5.1
4: C1-S2-C5-F6 45°; S2-C5-C8-N9 70°; C14-C15-S16-O17 -162°; C15-S16-C19-C20 -92° | 6.5
5: C1-S2-C5-F6 47°; S2-C5-C8-N9 69°; C14-C15-S16-O17 75°; C15-S16-C19-C20 -84° | 9.3

**CS(=O)(=O)C(F)(F)[C@H]1NCCCCC[C@@H]1S(=O)(=O)c1cnc[nH]1**

1: C1-S2-C5-F6 56°; S2-C5-C8-N9 153°; C14-C15-S16-O17 -167°; C15-S16-C19-C20 -109°; hydrogen bond N23-H···O4 2.10 Å | 0.0
2: C1-S2-C5-F6 -63°; S2-C5-C8-N9 70°; C14-C15-S16-O17 -85°; C15-S16-C19-C20 -81°; hydrogen bond N9-H···O3 2.19 Å | 0.9
3: C1-S2-C5-F6 -57°; S2-C5-C8-N9 154°; C14-C15-S16-O17 -30°; C15-S16-C19-C20 -105°; hydrogen bond N23-H···O4 2.08 Å | 5.8
4: C1-S2-C5-F6 166°; S2-C5-C8-N9 157°; C14-C15-S16-O17 49°; C15-S16-C19-C20 95° | 8.4
5: C1-S2-C5-F6 59°; S2-C5-C8-N9 153°; C14-C15-S16-O17 180°; C15-S16-C19-C20 -75° | 13.8

**CS(=O)(=O)C(F)(F)c1ccncc1NC(=O)c1nc[nH]n1**

1: C1-S2-C5-F6 -59°; S2-C5-C8-C9 97°; C12-C13-N14-C15 38°; C13-N14-C15-O16 -2°; N14-C15-C17-N18 -5°; hydrogen bond N14-H···O3 2.12 Å | 0.0
2: C1-S2-C5-F6 57°; S2-C5-C8-C9 98°; C12-C13-N14-C15 39°; C13-N14-C15-O16 -2°; N14-C15-C17-N18 174°; hydrogen bond N14-H···O4 2.09 Å | 4.3
3: C1-S2-C5-F6 178°; S2-C5-C8-C9 101°; C12-C13-N14-C15 -12°; C13-N14-C15-O16 4°; N14-C15-C17-N18 -2°; hydrogen bond N14-H···N18 2.15 Å | 8.6
4: C1-S2-C5-F6 180°; S2-C5-C8-C9 102°; C12-C13-N14-C15 -9°; C13-N14-C15-O16 4°; N14-C15-C17-N18 175°; hydrogen bond N14-H···N21 2.17 Å | 12.7

**CS(=O)(=O)[C@](N)(Cl)Nc1csnn1**

1: C1-S2-C5-N6 -55°; S2-C5-N6-H17 167°; S2-C5-N8-C9 175°; C5-N8-C9-C10 -138°; hydrogen bond N6-H···N13 2.10 Å; hydrogen bond N8-H···O3 2.29 Å | 0.0
2: C1-S2-C5-N6 81°; S2-C5-N6-H17 50°; S2-C5-N8-C9 177°; C5-N8-C9-C10 27°; hydrogen bond N8-H···O4 2.20 Å | 7.8
3: C1-S2-C5-N6 70°; S2-C5-N6-H17 178°; S2-C5-N8-C9 179°; C5-N8-C9-C10 -159°; hydrogen bond N6-H···N13 2.25 Å; hydrogen bond N8-H···O4 2.25 Å | 7.8
4: C1-S2-C5-N6 165°; S2-C5-N6-H17 67°; S2-C5-N8-C9 -173°; C5-N8-C9-C10 -17°; hydrogen bond N8-H···O4 2.24 Å | 9.4
5: C1-S2-C5-N6 -68°; S2-C5-N6-H17 -171°; S2-C5-N8-C9 -76°; C5-N8-C9-C10 -39° | 13.5

**CS(=O)(=O)[C@](N)(OB(O)c1nnno1)C(F)F**

1: C1-S2-C5-N6 -165°; S2-C5-N6-H21 41°; S2-C5-O7-B8 76°; C5-O7-B8-O9 26°; O7-B8-O9-H23 -7°; hydrogen bond O9-H···N6 2.02 Å | 0.0
2: C1-S2-C5-N6 -65°; S2-C5-N6-H21 178°; S2-C5-O7-B8 -82°; C5-O7-B8-O9 -14°; O7-B8-O9-H23 -179° | 1.1
3: C1-S2-C5-N6 174°; S2-C5-N6-H21 153°; S2-C5-O7-B8 88°; C5-O7-B8-O9 11°; O7-B8-O9-H23 -1°; hydrogen bond O9-H···N6 1.98 Å | 5.3
4: C1-S2-C5-N6 -165°; S2-C5-N6-H21 55°; S2-C5-O7-B8 56°; C5-O7-B8-O9 62°; O7-B8-O9-H23 177° | 19.6
5: C1-S2-C5-N6 -180°; S2-C5-N6-H21 56°; S2-C5-O7-B8 79°; C5-O7-B8-O9 -140°; O7-B8-O9-H23 -175° | 25.9